Electron affinities of radicals, calculated (gas phase, 298.15 K, machine-learned potential, ±0.02 eV)

radical: anion; electron affinity (eV)
- CC1=C[C]1C=O: CC1=C[C-]1C=O; 0.661
- O=C(O)[CH]N=CCCO: O=C(O)[CH-]N=CCCO; 2.153
- [O]CCC=NCC(=O)O: O=C(O)CN=CCC[O-]; 2.687
- [O]C(=O)CN=CCCO: O=C([O-])CN=CCCO; 3.907